Interaction energies (computed, isolated molecules, molecules kept rigid in the shapes that they have in contact, zero with the same shapes far apart, from a machine-learned potential, ±0.4 kJ/mol)

**CN1CC1 and c1ccoc1, N···C**

| distance (Å) | interaction energy (kJ/mol) |
| --- | --- |
| 2.89 | -5.9 |
| 3.09 | -15.3 |
| 3.29 | -17.4 |
| 3.49 | -16.3 |
| 3.69 | -14.0 |
| 3.99 | -10.5 |
| 4.29 | -7.6 |
| 4.79 | -4.4 |
| 5.29 | -2.6 |
| 6.29 | -1.0 |
| 7.29 | -0.5 |
| 9.29 | -0.2 |

**OB(O)[C@@H]1CO1 and CF, H···F**

| distance (Å) | interaction energy (kJ/mol) |
| --- | --- |
| 1.57 | 0.1 |
| 1.77 | -11.6 |
| 1.97 | -14.0 |
| 2.17 | -12.8 |
| 2.37 | -10.7 |
| 2.67 | -7.6 |
| 2.97 | -5.2 |
| 3.47 | -2.8 |
| 3.97 | -1.5 |
| 4.97 | -0.6 |
| 5.97 | -0.2 |
| 7.97 | -0.1 |